## Isomers (calculated, isolated molecules, 298.15 K)

### C12H13NO2S (±0.3 kcal/mol)

isomer,relative enthalpy (kcal/mol)
C[S@@](=O)[C@H](CC=O)Cc1ccc(C#N)cc1,0.0
C[S@@](=O)[C@@H](CC=O)Cc1ccc(C#N)cc1,0.2

### C10H17NOS (±0.2 kcal/mol)

isomer,relative enthalpy (kcal/mol)
C=C[C@@H](N/C=C/C1CCC1)[S@](C)=O,0.0
C=C[C@@H](N/C=C/C1CCC1)[S@@](C)=O,0.9
C=C[C@@H](N/C=C\C1CCC1)[S@](C)=O,1.3
C=C[C@@H](N/C=C\C1CCC1)[S@@](C)=O,1.8

### C8H13NS (±0.2 kcal/mol)

isomer,relative enthalpy (kcal/mol)
C=CC[C@@H](C=C)S/C=C\N,0.0
C=CC[C@@H](C=C)S/C=C/N,3.2

### C11H19N7OSSi (±0.3 kcal/mol)

isomer,relative enthalpy (kcal/mol)
CSCN(c1nonc1/N=C/n1cnnc1C)[Si](C)(C)C,0.0
CSCN(c1nonc1/N=C\n1cnnc1C)[Si](C)(C)C,4.7

### C10H16O3 (±0.2 kcal/mol)

isomer,relative enthalpy (kcal/mol)
COC(=O)[C@@]12CCC[C@@H]1COCC2,0.0
COC(=O)[C@@]12CCC[C@H]1COCC2,2.8

### C7H13ClO3 (±0.5 kcal/mol)

isomer,relative enthalpy (kcal/mol)
CC(=O)O[C@@H](CCl)CCCO,0.0
COCCC[C@@H](Cl)OC(C)=O,10.5

### C9H16O2 (±0.2 kcal/mol)

isomer,relative enthalpy (kcal/mol)
CC(=O)[C@@H]1CCCC[C@H]1CO,0.0
CC(=O)[C@@H]1CCCC[C@@H]1CO,2.3

### C10H11NO3S (±0.2 kcal/mol)

isomer,relative enthalpy (kcal/mol)
C[S@@](=O)[C@H]1C(=O)OC[C@@H]1c1ccncc1,0.0
C[S@@](=O)[C@@H]1C(=O)OC[C@H]1c1ccncc1,0.0
C[S@@](=O)[C@@H]1C(=O)OC[C@@H]1c1ccncc1,0.9
C[S@@](=O)[C@H]1C(=O)OC[C@H]1c1ccncc1,1.2